# Calculated conformers (gas phase, atoms numbered as in the SMILES, hydrogens last, machine-learned potential, ±0.4 kJ/mol)

## C=Cc1cccc(/C=C/c2ccc(OC)cc2)c1

conformer  shape                                                                       ΔE (kJ/mol)
1          C1-C2-C3-C4 167°; C6-C7-C8-C9 -14°; C8-C9-C10-C11 166°; C12-C13-O14-C15 0°  0.0
2          C1-C2-C3-C4 -13°; C6-C7-C8-C9 -2°; C8-C9-C10-C11 180°; C12-C13-O14-C15 1°   0.1
3          C1-C2-C3-C4 12°; C6-C7-C8-C9 12°; C8-C9-C10-C11 12°; C12-C13-O14-C15 -180°  0.2
4          C1-C2-C3-C4 169°; C6-C7-C8-C9 5°; C8-C9-C10-C11 10°; C12-C13-O14-C15 -1°    0.7
5          C1-C2-C3-C4 173°; C6-C7-C8-C9 160°; C8-C9-C10-C11 -14°; C12-C13-O14-C15 0°  1.1

## C=Cc1cccc(/C=C\c2ccc(OC)cc2)c1

conformer  shape                                                                           ΔE (kJ/mol)
1          C1-C2-C3-C4 -160°; C6-C7-C8-C9 146°; C8-C9-C10-C11 137°; C12-C13-O14-C15 -178°  0.0
2          C1-C2-C3-C4 -159°; C6-C7-C8-C9 147°; C8-C9-C10-C11 138°; C12-C13-O14-C15 -1°    0.4
3          C1-C2-C3-C4 5°; C6-C7-C8-C9 144°; C8-C9-C10-C11 142°; C12-C13-O14-C15 179°      1.8
4          C1-C2-C3-C4 -4°; C6-C7-C8-C9 143°; C8-C9-C10-C11 146°; C12-C13-O14-C15 0°       2.1

## C(=C/[C@@H]1CNc2ccccc21)/c1ccccc1

conformer  shape                                   ΔE (kJ/mol)
1          C1-C2-C3-C4 -110°; C2-C1-C12-C13 -141°  0.0
2          C1-C2-C3-C4 -128°; C2-C1-C12-C13 -43°   0.3
3          C1-C2-C3-C4 47°; C2-C1-C12-C13 -140°    7.6
4          C1-C2-C3-C4 47°; C2-C1-C12-C13 47°      7.6

## C(=C\[C@@H]1CNc2ccccc21)/c1ccccc1

conformer  shape                                 ΔE (kJ/mol)
1          C1-C2-C3-C4 -127°; C2-C1-C12-C13 14°  0.0
2          C1-C2-C3-C4 -125°; C2-C1-C12-C13 -3°  0.2
3          C1-C2-C3-C4 110°; C2-C1-C12-C13 167°  2.2
4          C1-C2-C3-C4 111°; C2-C1-C12-C13 14°   2.3

## N[C@@H](CO)C(=O)OCCO

conformer  shape                                                                                                                                                           ΔE (kJ/mol)
1          H11-N1-C2-C3 -81°; N1-C2-C3-O4 177°; C2-C3-O4-H16 66°; N1-C2-C5-O6 -30°; C2-C5-O7-C8 167°; hydrogen bond O10-H···O4 2.02 Å                                      0.0
2          H11-N1-C2-C3 -86°; N1-C2-C3-O4 -56°; C2-C3-O4-H16 44°; N1-C2-C5-O6 -14°; C2-C5-O7-C8 177°; hydrogen bond O4-H···N1 2.22 Å                                       0.8
3          H11-N1-C2-C3 -55°; N1-C2-C3-O4 66°; C2-C3-O4-H16 -175°; N1-C2-C5-O6 5°; C2-C5-O7-C8 -175°; hydrogen bond O10-H···O6 1.93 Å                                      5.3
4          H11-N1-C2-C3 49°; N1-C2-C3-O4 178°; C2-C3-O4-H16 179°; N1-C2-C5-O6 -42°; C2-C5-O7-C8 167°; hydrogen bond O10-H···O4 2.08 Å                                      5.6
5          H11-N1-C2-C3 -175°; N1-C2-C3-O4 -172°; C2-C3-O4-H16 -67°; N1-C2-C5-O6 -137°; C2-C5-O7-C8 175°; hydrogen bond O4-H···O6 2.15 Å; hydrogen bond O10-H···O6 1.94 Å  7.2

## CO/C(C[SiH3])=N/CN(C)C

conformer  shape                                                                    ΔE (kJ/mol)
1          C1-O2-C3-C4 177°; O2-C3-C4-Si5 -95°; C3-N6-C7-N8 -64°; N6-C7-N8-C9 -69°  0.0
2          C1-O2-C3-C4 -177°; O2-C3-C4-Si5 84°; C3-N6-C7-N8 177°; N6-C7-N8-C9 -63°  6.8
3          C1-O2-C3-C4 -177°; O2-C3-C4-Si5 85°; C3-N6-C7-N8 -179°; N6-C7-N8-C9 62°  6.8
4          C1-O2-C3-C4 -177°; O2-C3-C4-Si5 86°; C3-N6-C7-N8 -76°; N6-C7-N8-C9 -62°  9.1
5          C1-O2-C3-C4 178°; O2-C3-C4-Si5 -77°; C3-N6-C7-N8 -69°; N6-C7-N8-C9 -64°  10.0